Calculated conformers (gas phase, atoms numbered as in the SMILES, hydrogens last, from a machine-learned potential, ±0.4 kJ/mol):

COC(=O)[C@H]1CN(Cc2ccccc2)CCO1:

conformer	shape	ΔE (kJ/mol)
1	C1-O2-C3-O4 3°; O2-C3-C5-C6 55°; C6-N7-C8-C9 68°; N7-C8-C9-C10 -129°; C3 on C5 axial; C8 on N7 equatorial	0.00
2	C1-O2-C3-O4 1°; O2-C3-C5-C6 56°; C6-N7-C8-C9 173°; N7-C8-C9-C10 -48°; C3 on C5 axial; C8 on N7 equatorial	2.06
3	C1-O2-C3-O4 -1°; O2-C3-C5-C6 -137°; C6-N7-C8-C9 67°; N7-C8-C9-C10 37°; C3 on C5 axial; C8 on N7 equatorial	3.98
4	C1-O2-C3-O4 -1°; O2-C3-C5-C6 -161°; C6-N7-C8-C9 -172°; N7-C8-C9-C10 -129°; C3 on C5 equatorial; C8 on N7 equatorial	5.92
5	C1-O2-C3-O4 1°; O2-C3-C5-C6 -105°; C6-N7-C8-C9 -173°; N7-C8-C9-C10 55°; C3 on C5 equatorial; C8 on N7 equatorial	6.49

COC(=O)[C@H]1CN(Cl)CCO1:

conformer	shape	ΔE (kJ/mol)
1	C1-O2-C3-O4 1°; O2-C3-C5-C6 55°; C3 on C5 axial; Cl8 on N7 equatorial	0.00
2	C1-O2-C3-O4 -1°; O2-C3-C5-C6 -134°; C3 on C5 axial; Cl8 on N7 equatorial	3.01
3	C1-O2-C3-O4 -1°; O2-C3-C5-C6 -169°; C3 on C5 equatorial; Cl8 on N7 equatorial	4.34
4	C1-O2-C3-O4 1°; O2-C3-C5-C6 -99°; C3 on C5 equatorial; Cl8 on N7 equatorial	5.12
5	C1-O2-C3-O4 0°; O2-C3-C5-C6 70°; C3 on C5 equatorial; Cl8 on N7 axial	9.91

COC(=O)[C@H]1CN(OC(C)=O)CCO1:

conformer	shape	ΔE (kJ/mol)
1	C1-O2-C3-O4 4°; O2-C3-C5-C6 56°; C6-N7-O8-C9 87°; N7-O8-C9-C10 173°; C3 on C5 axial; O8 on N7 equatorial	0.00
2	C1-O2-C3-O4 -1°; O2-C3-C5-C6 -133°; C6-N7-O8-C9 158°; N7-O8-C9-C10 -177°; C3 on C5 axial; O8 on N7 equatorial	3.39
3	C1-O2-C3-O4 0°; O2-C3-C5-C6 65°; C6-N7-O8-C9 -158°; N7-O8-C9-C10 177°; C3 on C5 equatorial; O8 on N7 equatorial	5.61
4	C1-O2-C3-O4 -2°; O2-C3-C5-C6 -171°; C6-N7-O8-C9 -121°; N7-O8-C9-C10 179°; C3 on C5 equatorial; O8 on N7 equatorial	8.31
5	C1-O2-C3-O4 -1°; O2-C3-C5-C6 -145°; C6-N7-O8-C9 -121°; N7-O8-C9-C10 -180°; C3 on C5 equatorial; O8 on N7 equatorial	8.64

COC(=O)[C@H]1CN(SC)CCO1:

conformer	shape	ΔE (kJ/mol)
1	C1-O2-C3-O4 -1°; O2-C3-C5-C6 -174°; C6-N7-S8-C9 65°; C3 on C5 equatorial; S8 on N7 equatorial	0.00
2	C1-O2-C3-O4 1°; O2-C3-C5-C6 -98°; C6-N7-S8-C9 66°; C3 on C5 equatorial; S8 on N7 equatorial	1.06
3	C1-O2-C3-O4 -1°; O2-C3-C5-C6 -159°; C6-N7-S8-C9 -115°; C3 on C5 equatorial; S8 on N7 equatorial	5.01
4	C1-O2-C3-O4 1°; O2-C3-C5-C6 67°; C6-N7-S8-C9 -115°; C3 on C5 equatorial; S8 on N7 equatorial	5.05
5	C1-O2-C3-O4 -2°; O2-C3-C5-C6 -169°; C6-N7-S8-C9 -116°; C3 on C5 equatorial; S8 on N7 equatorial	5.20